Molecules relaxed and distorted, calculated positions (Å). Atoms in the order of the SMILES, hydrogens last

**CNC(=S)NC(C)(C)C**

Relaxed:
atom x y z
C1 1.228 -2.858 0.323
N2 2.005 -1.684 0.008
C3 1.525 -0.421 -0.114
S4 2.596 0.832 -0.407
N5 0.187 -0.313 0.019
C6 -0.666 0.887 -0.067
C7 -0.583 1.515 -1.454
C8 -2.084 0.382 0.174
C9 -0.301 1.894 1.018
H10 0.715 -2.761 1.282
H11 0.490 -3.076 -0.453
H12 1.901 -3.707 0.386
H13 3.003 -1.746 -0.065
H14 -0.318 -1.170 0.174
H15 -0.898 0.798 -2.214
H16 -1.245 2.379 -1.499
H17 0.433 1.835 -1.671
H18 -2.369 -0.356 -0.578
H19 -2.175 -0.068 1.165
H20 -2.785 1.213 0.114
H21 -0.377 1.431 2.004
H22 -0.992 2.736 0.976
H23 0.713 2.259 0.882

0.423 eV higher:
atom x y z
C1 1.228 -2.858 0.323
N2 2.005 -1.684 0.008
C3 1.525 -0.421 -0.114
S4 2.596 0.832 -0.407
N5 0.187 -0.313 0.019
C6 -0.751 1.006 -0.076
C7 -0.583 1.515 -1.454
C8 -2.084 0.382 0.174
C9 -0.301 1.894 1.018
H10 0.715 -2.761 1.282
H11 0.490 -3.076 -0.453
H12 1.901 -3.707 0.386
H13 3.003 -1.746 -0.065
H14 -0.318 -1.170 0.174
H15 -0.898 0.798 -2.214
H16 -1.245 2.379 -1.499
H17 0.433 1.835 -1.671
H18 -2.369 -0.356 -0.578
H19 -2.175 -0.068 1.165
H20 -2.785 1.213 0.114
H21 -0.377 1.431 2.004
H22 -0.992 2.736 0.976
H23 0.713 2.259 0.882

**N#Cc1ccc(-c2cc(CCl)on2)cc1**

Relaxed:
atom x y z
N1 -2.753 -4.687 -2.435
C2 -2.280 -3.747 -1.950
C3 -1.689 -2.585 -1.350
C4 -2.483 -1.478 -1.040
C5 -1.910 -0.359 -0.464
C6 -0.539 -0.331 -0.188
C7 0.069 0.854 0.428
C8 1.453 1.140 0.622
C9 1.444 2.349 1.227
C10 2.494 3.274 1.725
Cl11 4.113 2.612 1.437
O12 0.180 2.778 1.396
N13 -0.689 1.822 0.887
C14 0.246 -1.441 -0.499
C15 -0.321 -2.566 -1.079
H16 -3.541 -1.503 -1.256
H17 -2.514 0.502 -0.221
H18 2.313 0.559 0.349
H19 2.385 3.432 2.795
H20 2.431 4.233 1.218
H21 1.304 -1.434 -0.283
H22 0.285 -3.426 -1.320

8.089 eV higher:
atom x y z
N1 -2.647 -4.740 -2.448
C2 -2.442 -3.747 -1.983
C3 -1.608 -2.657 -1.408
C4 -2.477 -1.511 -0.836
C5 -1.970 -0.350 -0.599
C6 -0.599 -0.259 -0.121
C7 -0.024 0.768 0.687
C8 1.422 1.209 0.593
C9 1.480 2.368 1.174
C10 2.396 3.232 1.619
Cl11 4.241 2.630 1.305
O12 0.318 2.972 1.530
N13 -0.562 1.834 0.950
C14 0.177 -1.272 -0.504
C15 -0.443 -2.770 -0.915
H16 -3.650 -1.418 -1.219
H17 -2.578 0.632 -0.047
H18 2.252 0.705 0.320
H19 2.351 3.335 2.949
H20 2.390 4.391 1.303
H21 1.278 -1.402 -0.419
H22 0.258 -3.447 -1.391